**Calculated enthalpies of isomers of C2H8NP (gas phase, 298.15 K, machine-learned potential, ±0.2 kcal/mol)**

isomer: relative enthalpy (kcal/mol)
NCCP: 2.1
C[P@H]CN: 0.0